Computed electron affinities of radicals (gas phase, 298.15 K, from a machine-learned potential, ±0.02 eV):

{"radical": "[NH]NC1NCCCN1", "anion": "[NH-]NC1NCCCN1", "electron_affinity_ev": 0.350}
{"radical": "N[N]C1NCCCN1", "anion": "N[N-]C1NCCCN1", "electron_affinity_ev": 0.323}
{"radical": "NNC1[N]CCCN1", "anion": "NNC1[N-]CCCN1", "electron_affinity_ev": 1.395}
{"radical": "[O]c1nccc(-c2ccccc2)n1", "anion": "[O-]c1nccc(-c2ccccc2)n1", "electron_affinity_ev": 3.332}
{"radical": "[CH2]C(=O)CC(O)N(C)C", "anion": "[CH2-]C(=O)CC(O)N(C)C", "electron_affinity_ev": 2.467}
{"radical": "CC(=O)[CH]C(O)N(C)C", "anion": "CC(=O)[CH-]C(O)N(C)C", "electron_affinity_ev": 2.390}
{"radical": "CC(=O)CC([O])N(C)C", "anion": "CC(=O)CC([O-])N(C)C", "electron_affinity_ev": 2.608}
{"radical": "[O]C(=O)CC=CCOO", "anion": "O=C([O-])CC=CCOO", "electron_affinity_ev": 4.049}
{"radical": "O=C(O)[CH]C=CCOO", "anion": "O=C(O)[CH-]C=CCOO", "electron_affinity_ev": 2.294}
{"radical": "[O]OCC=CCC(=O)O", "anion": "O=C(O)CC=CCO[O-]", "electron_affinity_ev": 1.454}
{"radical": "COC(=O)[CH]C=CN(C)C", "anion": "COC(=O)[CH-]C=CN(C)C", "electron_affinity_ev": 1.237}
{"radical": "CO[C](N)C(=O)NCC(F)(F)F", "anion": "CO[C-](N)C(=O)NCC(F)(F)F", "electron_affinity_ev": 1.163}
{"radical": "COC([NH])C(=O)NCC(F)(F)F", "anion": "COC([NH-])C(=O)NCC(F)(F)F", "electron_affinity_ev": 2.087}
{"radical": "COC(N)C(=O)[N]CC(F)(F)F", "anion": "COC(N)C(=O)[N-]CC(F)(F)F", "electron_affinity_ev": 3.482}
{"radical": "[CH2]C(=O)NCC(=O)OCc1ccccc1", "anion": "[CH2-]C(=O)NCC(=O)OCc1ccccc1", "electron_affinity_ev": 1.905}
{"radical": "CC(=O)[N]CC(=O)OCc1ccccc1", "anion": "CC(=O)[N-]CC(=O)OCc1ccccc1", "electron_affinity_ev": 3.072}
{"radical": "CC(=O)N[CH]C(=O)OCc1ccccc1", "anion": "CC(=O)N[CH-]C(=O)OCc1ccccc1", "electron_affinity_ev": 1.811}
{"radical": "[C]#CC1CCC1c1ccncc1", "anion": "[C-]#CC1CCC1c1ccncc1", "electron_affinity_ev": 3.243}
{"radical": "[C]#CC12CCOCC(NC(C)=O)CC1CCSCC2", "anion": "[C-]#CC12CCOCC(NC(C)=O)CC1CCSCC2", "electron_affinity_ev": 3.722}
{"radical": "C#CC12CCOCC([N]C(C)=O)CC1CCSCC2", "anion": "C#CC12CCOCC([N-]C(C)=O)CC1CCSCC2", "electron_affinity_ev": 2.915}
{"radical": "C#CC12CCOCC(NC([CH2])=O)CC1CCSCC2", "anion": "C#CC12CCOCC(NC([CH2-])=O)CC1CCSCC2", "electron_affinity_ev": 1.883}
{"radical": "[C]#CN(C(=O)c1c[nH]c(O)c1)c1n[nH]nc1Br", "anion": "[C-]#CN(C(=O)c1c[nH]c(O)c1)c1n[nH]nc1Br", "electron_affinity_ev": 3.118}
{"radical": "C#CN(C(=O)C1=C[N]C(O)=C1)c1n[nH]nc1Br", "anion": "C#CN(C(=O)c1c[n-]c(O)c1)c1n[nH]nc1Br", "electron_affinity_ev": 2.754}
{"radical": "C#CN(C(=O)c1c[nH]c([O])c1)c1n[nH]nc1Br", "anion": "C#CN(C(=O)c1c[nH]c([O-])c1)c1n[nH]nc1Br", "electron_affinity_ev": 2.208}
{"radical": "C#CN(C(=O)c1c[nH]c(O)c1)C1=N[N]N=C1Br", "anion": "C#CN(C(=O)c1c[nH]c(O)c1)c1n[n-]nc1Br", "electron_affinity_ev": 3.940}
{"radical": "CC(C)(C)c1cc([NH])n[nH]1", "anion": "CC(C)(C)c1cc([NH-])n[nH]1", "electron_affinity_ev": 1.228}
{"radical": "CC(C)(C)C1=CC(N)=N[N]1", "anion": "CC(C)(C)c1cc(N)n[n-]1", "electron_affinity_ev": 2.191}